# Heats of reaction, calculated (gas phase, 298.15 K, ±3 kJ/mol)

reaction	type	reaction enthalpy (kJ/mol)	ΔG (kJ/mol)
Cc1ncc(CO)cn1 + methane, C = methanol, CO + Cc1cnc(C)nc1	exchange of groups with methane	16	6
Cc1ncc(Cc2ccccc2)cn1 + chlorine, ClCl = ClCc1ncc(Cc2ccccc2)cn1 + hydrogen chloride, Cl	chlorination of a saturated carbon	-107	-102
Cc1ncc(F)cn1 + nitric acid, O[N+](=O)[O-] = Cc1ncc(F)c([N+](=O)[O-])n1 + water, O	nitration of the aromatic ring with nitric acid	-90	-86